# Deprotonation enthalpies of CC(=O)OCC(C)Cc1ccccc1 (calculated, isolated molecules, 298.15 K, ±0.6 kcal/mol)

ion formed: atom; deprotonation enthalpy (kcal/mol)
[CH2-]C(=O)OCC(C)Cc1ccccc1: C; 367.1